Computed enthalpies of isomers of C8H14FNO (isolated molecules, 298.15 K, ±0.009 eV)

| isomer | relative enthalpy (eV) |
| --- | --- |
| CC(=O)[C@@H]1C[C@H](F)CCCN1 | 0.042 |
| CC(=O)[C@@H]1C[C@@H](F)CCCN1 | 0.000 |